**Reaction enthalpies from bond strengths, computed (isolated molecules, 298.15 K, bond dissociation enthalpies in kcal/mol, from a machine-learned potential, ±0.5 kcal/mol)**

O=CC1COC1=O + F → O=CF + O=C1CCO1
Broken: C-C in O=CC1COC1=O 81.1, F-H in F 136.3
Formed: C-F in O=CF 120.5, C-H in O=C1CCO1 100.4
ΔH = 217.4 - 220.9 = -3.5 kcal/mol